Reaction energies (computed, gas phase, 298.15 K, machine-learned potential, ±3 kJ/mol):

reaction: type | reaction enthalpy (kJ/mol)
N#Cc1ccc(CC(C=O)C2CC2)cc1 + chlorine, ClCl → N#Cc1ccc(CC(C=O)C2(Cl)CC2)cc1 + hydrogen chloride, Cl: chlorination of a saturated carbon | -125.9
NC(=O)C(N)C(=O)OCC(=O)O + chlorine, ClCl → NC(=O)C(N)C(=O)OC(Cl)C(=O)O + hydrogen chloride, Cl: chlorination of a saturated carbon | -88.3
CN(C)c1nc(C(=O)O)co1 + nitric acid, O[N+](=O)[O-] → CN(C)c1nc(C(=O)O)c([N+](=O)[O-])o1 + water, O: nitration of the aromatic ring with nitric acid | -83.6